Geometry and vibrations, computed (isolated molecules, Å, at the energy minimum):

C/C=C\C=N\Cc1ccccc1, C11H13N

25
C/C=C\C=N\Cc1ccccc1 C11H13N
H 1.971 0.857 1.220
H -3.873 -2.305 2.265
H -2.466 1.492 1.488
C 1.254 0.272 0.638
C -2.257 0.466 1.760
C 1.377 1.599 -1.502
H -4.178 0.200 2.494
C 1.590 0.397 -0.827
C 2.458 -0.565 -2.869
H -0.633 -1.016 1.693
H 1.528 2.651 -3.361
H 1.348 -0.776 0.948
C -3.124 -1.700 2.776
C -3.218 -0.276 2.331
C 2.128 -0.682 -1.522
H 2.874 -1.412 -3.397
C 2.245 0.635 -3.535
H 2.289 -1.621 -1.008
C 1.701 1.716 -2.847
H 2.494 0.727 -4.582
H -2.149 -2.142 2.591
H -3.332 -1.775 3.844
N -0.066 0.810 0.916
C -0.907 0.016 1.454
H 0.943 2.432 -0.968

Harmonic vibrations (cm^-1): 13, 25, 73, 116, 144, 177, 190, 266, 315, 378, 410, 430, 459, 539, 579, 628, 639, 710, 750, 753, 831, 860, 922, 933, 966, 988, 1002, 1006, 1018, 1019, 1045, 1051, 1063, 1064, 1107, 1172, 1186, 1197, 1230, 1244, 1267, 1322, 1348, 1359, 1386, 1423, 1452, 1488, 1491, 1491, 1497, 1533, 1634, 1654, 1667, 1709, 2982, 3034, 3043, 3050, 3097, 3141, 3158, 3170, 3182, 3188, 3192, 3201, 3208
Zero-point energy: 132.8 kcal/mol
Entropy at 298.15 K (vibrations below 60 cm^-1 counted as 60): 448.2 J/(mol K)
Rotational constants (GHz): 2.459, 0.352, 0.338

C/C=C\C=N/[Si](C)(C)C, C7H15NSi

24
C/C=C\C=N/[Si](C)(C)C C7H15NSi
C 0.457 -0.988 0.868
C 1.258 0.227 1.047
H -2.614 1.128 0.567
H 3.860 -0.827 2.678
C 2.803 -0.645 2.877
Si -1.214 -0.045 -1.096
C 2.271 0.370 1.917
H 1.001 1.071 0.418
H 0.731 -1.830 1.507
H 2.772 1.331 1.938
N -0.509 -1.152 0.056
H -2.194 -1.872 -2.426
H 0.844 1.080 -1.958
H -0.434 1.041 -3.174
H 2.735 -0.265 3.897
H -1.165 2.072 0.229
H 0.504 -0.412 -2.833
H -3.091 -0.370 -2.682
C -2.585 -0.981 -1.932
H 2.280 -1.595 2.832
H -3.326 -1.308 -1.202
C -1.932 1.444 -0.224
H -2.499 2.059 -0.926
C 0.046 0.467 -2.378

Harmonic vibrations (cm^-1): 31, 52, 90, 124, 137, 148, 164, 172, 175, 195, 216, 240, 259, 321, 450, 474, 588, 624, 674, 695, 702, 718, 724, 777, 782, 864, 866, 881, 937, 966, 1006, 1026, 1066, 1169, 1272, 1288, 1289, 1295, 1384, 1427, 1455, 1457, 1459, 1461, 1468, 1469, 1477, 1492, 1495, 1671, 1698, 3027, 3028, 3029, 3040, 3048, 3097, 3107, 3108, 3114, 3116, 3117, 3117, 3142, 3159, 3178
Zero-point energy: 127.7 kcal/mol
Entropy at 298.15 K (vibrations below 60 cm^-1 counted as 60): 476.6 J/(mol K)
Rotational constants (GHz): 2.725, 0.624, 0.608

CC/C=C\C=N/CN, C6H12N2

20
CC/C=C\C=N/CN C6H12N2
H 0.861 2.898 -0.037
C 0.560 0.101 -0.400
H -1.752 4.089 0.414
H -0.585 2.592 -1.001
C -0.282 -3.361 -0.489
H -1.244 -2.916 -0.738
H 0.192 -3.674 -1.419
H 1.513 -1.400 -1.473
H -0.462 -4.250 0.113
C -0.250 0.582 0.720
H 1.533 -2.854 0.541
N -0.743 4.135 0.358
H -0.424 4.377 1.287
C 0.925 -1.178 -0.588
C -0.229 2.833 0.003
H 0.882 0.830 -1.131
C 0.597 -2.364 0.263
H 0.112 -2.068 1.191
H -0.577 -0.157 1.446
N -0.628 1.784 0.940

Harmonic vibrations (cm^-1): 26, 42, 70, 142, 210, 237, 264, 278, 380, 399, 520, 543, 687, 764, 806, 869, 889, 895, 962, 981, 1014, 1038, 1064, 1097, 1155, 1190, 1219, 1278, 1299, 1340, 1386, 1396, 1406, 1414, 1456, 1488, 1497, 1506, 1515, 1647, 1677, 1690, 3025, 3040, 3042, 3074, 3100, 3120, 3125, 3132, 3140, 3190, 3506, 3586
Zero-point energy: 111.2 kcal/mol
Entropy at 298.15 K (vibrations below 60 cm^-1 counted as 60): 406.5 J/(mol K)
Rotational constants (GHz): 7.708, 0.684, 0.662

CC/C=C/C=N/Cc1ccccc1, C12H15N

28
CC/C=C/C=N/Cc1ccccc1 C12H15N
H 1.678 0.346 1.129
H -4.037 -2.502 -0.600
C -1.138 -2.023 1.095
H 1.010 3.332 -2.830
C 0.333 -1.779 0.864
H -4.898 -2.747 1.708
C -1.632 -2.154 2.390
C 2.099 3.345 -2.852
H 2.360 4.385 -0.986
C -3.364 -2.408 0.241
H 3.766 3.502 -1.500
H 0.809 -1.490 1.809
C -2.981 -2.417 2.614
H 2.435 2.436 -3.351
H 0.798 -2.712 0.533
C -2.018 -2.149 0.020
C 1.550 1.265 -0.845
C -3.850 -2.545 1.538
N 0.551 -0.796 -0.182
C 1.257 0.219 0.123
H 1.125 1.135 -1.832
C 2.675 3.446 -1.450
H -3.349 -2.515 3.625
H 2.700 2.386 0.480
H -1.639 -2.030 -0.986
H 2.414 4.194 -3.455
C 2.307 2.323 -0.531
H -0.958 -2.047 3.231

Harmonic vibrations (cm^-1): 13, 31, 48, 102, 118, 161, 206, 244, 251, 294, 339, 356, 410, 423, 459, 523, 609, 626, 630, 709, 739, 750, 827, 856, 861, 905, 922, 971, 989, 1002, 1006, 1018, 1024, 1031, 1048, 1056, 1106, 1108, 1115, 1172, 1195, 1198, 1230, 1247, 1274, 1296, 1319, 1329, 1349, 1372, 1387, 1406, 1424, 1481, 1488, 1490, 1508, 1516, 1533, 1633, 1654, 1679, 1713, 2981, 3000, 3022, 3044, 3045, 3049, 3118, 3125, 3132, 3169, 3181, 3191, 3192, 3201, 3208
Zero-point energy: 150.7 kcal/mol
Entropy at 298.15 K (vibrations below 60 cm^-1 counted as 60): 472.2 J/(mol K)
Rotational constants (GHz): 2.166, 0.256, 0.244

CC/C=C/C=N/O, C5H9NO

16
CC/C=C/C=N/O C5H9NO
H 0.380 0.451 -1.353
H 2.446 0.987 0.035
H 1.934 -2.028 -0.023
C -1.973 0.512 -0.138
H 2.536 -1.088 -1.386
C -0.664 0.327 0.453
C 0.458 0.319 -0.277
H -2.071 0.653 -1.212
C 2.495 -1.135 -0.297
O -4.165 0.700 -0.157
H 1.779 0.050 1.362
H -0.629 0.195 1.528
H -4.861 0.676 0.503
C 1.831 0.116 0.275
N -3.010 0.507 0.612
H 3.513 -1.242 0.073

Harmonic vibrations (cm^-1): 65, 110, 139, 192, 242, 318, 364, 403, 417, 490, 598, 788, 844, 916, 956, 983, 1004, 1037, 1096, 1137, 1200, 1261, 1278, 1317, 1325, 1361, 1414, 1448, 1491, 1507, 1514, 1658, 1708, 3032, 3040, 3080, 3116, 3122, 3124, 3132, 3175, 3845
Zero-point energy: 84.7 kcal/mol
Entropy at 298.15 K (vibrations below 60 cm^-1 counted as 60): 371.1 J/(mol K)
Rotational constants (GHz): 13.991, 0.828, 0.818